**Calculated acidities of O=C(Cl)CO (gas phase, 298.15 K, ±0.017 eV)**

ion formed,atom,deprotonation enthalpy (eV)
O=C(Cl)[CH-]O,C,15.176
O=C(Cl)C[O-],O,15.370